Calculated positions (Å), relaxed positions (Å), forces (eV/Å, ±0.009) and work on the way back, half of force times distance (eV), distorted molecules. Atoms in the order of the SMILES, hydrogens last

## C=C[C@H]1N[C@@H]1C(N)=O

atom x y z x0 y0 z0 Fx Fy Fz work
C1 0.702 -2.357 -1.767 0.711 -2.231 -1.744 0.057 10.644 2.335 0.698
C2 -0.243 -1.585 -1.074 -0.243 -1.585 -1.074 1.368 -2.580 -1.315 0.000
C3 -0.189 -0.145 -0.774 -0.189 -0.145 -0.774 0.334 -0.194 -0.256 0.000
N4 -1.471 0.543 -0.616 -1.471 0.543 -0.616 0.000 -0.031 0.018 0.000
C5 -0.628 0.365 0.561 -0.628 0.365 0.561 -0.038 -0.060 0.015 0.000
C6 0.091 1.577 1.054 0.091 1.577 1.054 0.029 0.034 -0.019 0.000
N7 0.531 1.514 2.333 0.531 1.514 2.333 -0.005 -0.027 0.006 0.000
O8 0.258 2.551 0.341 0.258 2.551 0.341 -0.011 -0.012 0.006 0.000
H9 1.583 -1.711 -2.116 1.583 -1.711 -2.116 -1.104 -1.538 0.276 0.000
H10 0.639 -3.290 -1.942 0.639 -3.290 -1.942 -0.514 -6.416 -1.154 0.000
H11 -1.122 -2.109 -0.716 -1.122 -2.109 -0.716 -0.141 0.141 0.107 0.000
H12 0.615 0.418 -1.233 0.615 0.418 -1.233 0.006 0.019 0.006 0.000
H13 -1.348 1.509 -0.913 -1.348 1.509 -0.913 0.011 -0.010 -0.011 0.000
H14 -0.995 -0.339 1.296 -0.995 -0.339 1.296 0.007 0.009 -0.017 0.000
H15 0.467 0.666 2.863 0.467 0.666 2.863 -0.002 0.012 -0.002 0.000
H16 1.097 2.267 2.679 1.097 2.267 2.679 0.005 0.010 0.006 0.000

Sum of the work: 0.698 eV. Energy above the relaxed shape: 0.650 eV

## C#CCN[C@H](C#CC)C(=O)O

atom x y z x0 y0 z0 Fx Fy Fz work
C1 0.906 3.035 2.044 0.932 3.049 1.875 10.722 -18.605 -21.677 1.841
C2 1.440 2.242 0.929 1.389 2.362 0.997 -8.875 15.848 19.525 1.841
C3 1.874 1.541 0.006 1.912 1.481 -0.055 -6.242 -2.356 -11.417 0.300
N4 1.179 0.310 0.082 1.246 0.179 -0.128 -3.924 1.889 -8.291 0.615
C5 -0.292 0.335 -0.444 -0.177 0.285 -0.466 4.566 -2.639 3.188 0.293
C6 -0.697 -1.085 -0.007 -0.899 -0.883 0.030 11.042 17.341 -7.416 0.499
C7 -1.394 -1.802 0.384 -1.478 -1.859 0.436 -14.062 -17.435 7.831 1.291
C8 -2.222 -3.136 0.847 -2.200 -3.029 0.922 2.957 11.806 11.629 1.100
C9 -0.335 0.389 -1.894 -0.333 0.358 -1.998 -2.152 0.309 -3.389 0.169
O10 -1.300 0.838 -2.458 -1.295 0.829 -2.531 -0.826 0.742 0.690 -0.031
O11 0.557 -0.168 -2.676 0.699 -0.166 -2.665 4.286 -1.020 3.150 0.321
H12 0.619 3.586 2.608 0.535 3.663 2.645 -6.133 11.686 12.062 0.931
H13 2.723 1.270 0.126 2.975 1.311 0.107 11.149 -2.398 0.599 1.350
H14 1.649 2.066 -1.067 1.812 1.973 -1.024 0.981 -1.237 1.984 0.180
H15 1.451 -0.221 0.758 1.343 -0.310 0.752 1.146 -4.055 5.154 0.103
H16 -0.644 1.302 -0.102 -0.635 1.193 -0.060 -1.434 -0.627 0.750 0.043
H17 -3.040 -2.603 1.576 -3.068 -2.728 1.505 1.194 -2.029 -2.467 0.198
H18 -2.333 -3.601 0.094 -2.541 -3.640 0.088 -2.536 -6.449 -9.389 0.418
H19 -1.505 -3.510 1.575 -1.559 -3.641 1.553 -0.186 -0.776 -0.261 0.059
H20 1.324 -0.338 -1.954 1.344 -0.425 -1.981 -1.670 0.005 -2.254 0.014

Sum of the work: 11.536 eV. Energy above the relaxed shape: 11.452 eV